Computed conformers (isolated molecules, atoms numbered as in the SMILES, hydrogens last, machine-learned potential, ±0.1 kcal/mol)

**CC(=O)[C@@H](O)CC#N**

conformer  shape                                                                                  relative energy (kcal/mol)
1          C1-C2-C4-O5 177°; C2-C4-O5-H13 0°; C2-C4-C6-C7 73°; hydrogen bond O5-H···O3 1.95 Å     0.00
2          C1-C2-C4-O5 -175°; C2-C4-O5-H13 -2°; C2-C4-C6-C7 -52°; hydrogen bond O5-H···O3 1.98 Å  0.40
3          C1-C2-C4-O5 31°; C2-C4-O5-H13 -175°; C2-C4-C6-C7 180°                                  1.60
4          C1-C2-C4-O5 180°; C2-C4-O5-H13 0°; C2-C4-C6-C7 176°; hydrogen bond O5-H···O3 1.99 Å    1.66

15
CC(=O)[C@@H](O)CC#N conformer 1, 0.00 kcal/mol
C -0.16 1.52 -0.98
C -0.60 0.09 -0.99
O -0.97 -0.48 -1.99
C -0.60 -0.70 0.32
O -1.10 -1.99 0.10
C 0.81 -0.84 0.93
C 1.33 0.39 1.51
N 1.71 1.38 1.96
H 0.92 1.57 -0.92
H -0.49 2.00 -1.90
H -0.56 2.05 -0.11
H -1.23 -0.17 1.04
H -1.30 -2.02 -0.85
H 1.50 -1.21 0.17
H 0.74 -1.60 1.71

15
CC(=O)[C@@H](O)CC#N conformer 2, 0.40 kcal/mol
C 0.29 -1.66 0.78
C 0.82 -0.69 -0.23
O 1.41 -1.04 -1.23
C 0.60 0.80 -0.00
O 1.06 1.53 -1.09
C -0.87 1.13 0.27
C -1.76 0.59 -0.76
N -2.44 0.10 -1.56
H -0.78 -1.78 0.63
H 0.78 -2.62 0.66
H 0.44 -1.29 1.80
H 1.16 1.07 0.90
H 1.43 0.88 -1.71
H -0.97 2.22 0.29
H -1.19 0.75 1.24

15
CC(=O)[C@@H](O)CC#N conformer 3, 1.60 kcal/mol
C 1.08 1.36 1.52
C 0.80 0.93 0.11
O 1.15 1.57 -0.86
C 0.07 -0.40 -0.08
O -0.78 -0.59 1.03
C -0.69 -0.40 -1.40
C -1.38 -1.68 -1.56
N -1.90 -2.71 -1.59
H 1.70 2.25 1.51
H 1.56 0.56 2.07
H 0.14 1.57 2.03
H 0.85 -1.17 -0.11
H -1.18 -1.46 0.96
H -0.00 -0.23 -2.23
H -1.43 0.40 -1.40

15
CC(=O)[C@@H](O)CC#N conformer 4, 1.66 kcal/mol
C -0.75 -0.56 -1.81
C -0.01 -1.09 -0.61
O 0.63 -2.12 -0.64
C -0.07 -0.31 0.69
O 0.66 -0.95 1.69
C 0.46 1.12 0.49
C 0.33 1.92 1.70
N 0.20 2.56 2.65
H -1.69 -0.09 -1.52
H -0.14 0.19 -2.30
H -0.93 -1.37 -2.51
H -1.13 -0.24 0.98
H 1.02 -1.75 1.27
H -0.08 1.62 -0.31
H 1.51 1.07 0.21

**CS[C@@H](C)C(=O)O**

conformer  shape                                                   relative energy (kcal/mol)
1          C1-S2-C3-C4 -56°; S2-C3-C5-O6 -89°; C3-C5-O7-H15 -177°  0.00
2          C1-S2-C3-C4 168°; S2-C3-C5-O6 90°; C3-C5-O7-H15 176°    0.35
3          C1-S2-C3-C4 173°; S2-C3-C5-O6 152°; C3-C5-O7-H15 7°     1.52
4          C1-S2-C3-C4 -64°; S2-C3-C5-O6 -147°; C3-C5-O7-H15 -9°   1.73
5          C1-S2-C3-C4 180°; S2-C3-C5-O6 -19°; C3-C5-O7-H15 178°   1.74

15
CS[C@@H](C)C(=O)O conformer 1, 0.00 kcal/mol
C 0.34 0.94 1.81
S -1.16 0.96 0.81
C -0.60 0.09 -0.69
C 0.62 0.71 -1.35
C -0.36 -1.35 -0.31
O 0.69 -1.79 0.11
O -1.46 -2.11 -0.47
H 1.11 1.57 1.39
H 0.71 -0.07 1.94
H 0.04 1.34 2.78
H -1.47 0.13 -1.34
H 1.49 0.60 -0.71
H 0.44 1.76 -1.54
H 0.83 0.21 -2.29
H -1.22 -3.00 -0.15

15
CS[C@@H](C)C(=O)O conformer 2, 0.35 kcal/mol
C 2.30 0.36 0.42
S 0.94 1.11 -0.50
C -0.47 0.25 0.27
C -1.75 0.96 -0.14
C -0.41 -1.19 -0.14
O 0.18 -2.05 0.48
O -1.06 -1.45 -1.29
H 2.33 -0.71 0.26
H 3.21 0.81 0.03
H 2.21 0.58 1.48
H -0.34 0.29 1.35
H -1.75 1.98 0.24
H -1.85 1.00 -1.23
H -2.62 0.44 0.25
H -0.90 -2.38 -1.48

15
CS[C@@H](C)C(=O)O conformer 3, 1.52 kcal/mol
C 0.20 -1.17 1.94
S -0.85 0.08 1.17
C -0.30 -0.09 -0.54
C -1.19 0.76 -1.44
C 1.15 0.31 -0.76
O 1.82 -0.16 -1.64
O 1.63 1.27 0.05
H -0.04 -2.15 1.54
H 1.25 -0.94 1.78
H -0.02 -1.15 3.00
H -0.38 -1.14 -0.84
H -2.23 0.43 -1.37
H -0.86 0.67 -2.47
H -1.15 1.81 -1.15
H 0.96 1.45 0.72

15
CS[C@@H](C)C(=O)O conformer 4, 1.73 kcal/mol
C 1.08 -0.23 1.63
S 1.31 -0.94 -0.01
C -0.16 -0.30 -0.86
C -1.47 -0.81 -0.30
C -0.15 1.23 -0.95
O -1.15 1.89 -0.92
O 1.06 1.80 -1.11
H 0.95 0.85 1.57
H 1.98 -0.45 2.19
H 0.23 -0.69 2.13
H -0.03 -0.66 -1.88
H -1.62 -0.46 0.72
H -1.48 -1.90 -0.31
H -2.30 -0.44 -0.90
H 1.73 1.11 -1.00

**NC=C=CS**

conformer  shape                                relative energy (kcal/mol)
1          H6-N1-C2-C3 145°; C3-C4-S5-H10 -1°   0.00
2          H6-N1-C2-C3 147°; C3-C4-S5-H10 174°  0.52
3          H6-N1-C2-C3 -17°; C3-C4-S5-H10 171°  0.62

10
NC=C=CS conformer 1, 0.00 kcal/mol
N -1.80 0.02 0.88
C -0.97 0.43 -0.18
C 0.34 0.34 -0.21
C 1.64 0.19 -0.29
S 2.49 -1.26 -0.84
H -2.60 0.60 1.00
H -1.30 -0.11 1.75
H -1.50 0.80 -1.05
H 2.32 0.99 -0.02
H 1.39 -2.00 -1.05

10
NC=C=CS conformer 2, 0.52 kcal/mol
N 0.38 -1.87 -1.10
C 0.90 -0.70 -0.55
C 0.26 0.13 0.25
C -0.35 0.96 1.05
S -1.16 2.42 0.46
H 0.74 -2.08 -2.01
H -0.63 -1.90 -1.09
H 1.95 -0.53 -0.77
H -0.39 0.80 2.12
H -1.70 2.76 1.64

10
NC=C=CS conformer 3, 0.62 kcal/mol
N -0.06 0.48 2.12
C -0.14 0.95 0.80
C -0.16 0.20 -0.28
C -0.09 -0.52 -1.36
S 1.46 -0.99 -2.09
H -0.29 -0.49 2.22
H -0.58 1.05 2.77
H -0.13 2.03 0.70
H -0.97 -0.85 -1.89
H 0.94 -1.84 -2.99

**O=CCSCc1ccncc1**

conformer  shape                                                                   relative energy (kcal/mol)
1          O1-C2-C3-S4 -101°; C2-C3-S4-C5 69°; C3-S4-C5-C6 64°; S4-C5-C6-C7 71°    0.00
2          O1-C2-C3-S4 7°; C2-C3-S4-C5 -62°; C3-S4-C5-C6 -50°; S4-C5-C6-C7 112°    1.88
3          O1-C2-C3-S4 103°; C2-C3-S4-C5 -70°; C3-S4-C5-C6 176°; S4-C5-C6-C7 -89°  2.09
4          O1-C2-C3-S4 -139°; C2-C3-S4-C5 73°; C3-S4-C5-C6 -69°; S4-C5-C6-C7 117°  2.33
5          O1-C2-C3-S4 127°; C2-C3-S4-C5 96°; C3-S4-C5-C6 -61°; S4-C5-C6-C7 108°   3.09

**C1CC[C@@H](CNC2C[C@@H]3CNC[C@H]3C2)[C@@H]2CCC[C@H]2C1**

conformer  shape                                                   relative energy (kcal/mol)
1          C3-C4-C5-N6 62°; C4-C5-N6-C7 177°; C5-N6-C7-C8 -72°     0.00
2          C3-C4-C5-N6 -64°; C4-C5-N6-C7 -178°; C5-N6-C7-C8 -171°  0.42
3          C3-C4-C5-N6 -57°; C4-C5-N6-C7 -54°; C5-N6-C7-C8 -64°    0.66
4          C3-C4-C5-N6 -64°; C4-C5-N6-C7 -56°; C5-N6-C7-C8 -62°    0.76
5          C3-C4-C5-N6 178°; C4-C5-N6-C7 81°; C5-N6-C7-C8 -171°    1.31

**C1CC[C@@H](CNC2C[C@@H]3CNC[C@H]3C2)[C@H]2CCC[C@@H]2C1**

conformer  shape                                                  relative energy (kcal/mol)
1          C3-C4-C5-N6 -50°; C4-C5-N6-C7 -172°; C5-N6-C7-C8 175°  0.00
2          C3-C4-C5-N6 -75°; C4-C5-N6-C7 178°; C5-N6-C7-C8 80°    0.26
3          C3-C4-C5-N6 -50°; C4-C5-N6-C7 -174°; C5-N6-C7-C8 69°   0.69
4          C3-C4-C5-N6 -177°; C4-C5-N6-C7 -179°; C5-N6-C7-C8 80°  0.70
5          C3-C4-C5-N6 -69°; C4-C5-N6-C7 -179°; C5-N6-C7-C8 67°   1.48